Isomers (calculated, isolated molecules, 298.15 K):

C11H18N4O (±0.3 kcal/mol):

isomer	enthalpy above the lowest of these (kcal/mol)
c1n[nH]cc1O[C@H]1CCC[C@H]2CNCN[C@H]21	4.2
c1n[nH]cc1O[C@H]1CCC[C@@H]2CNCN[C@H]21	4.2
c1n[nH]cc1O[C@H]1CCC[C@@H]2CNCN[C@@H]21	0.5
c1n[nH]cc1O[C@H]1CCC[C@H]2CNCN[C@@H]21	0.0

C6H7F2NO2 (±0.2 kcal/mol):

isomer	enthalpy above the lowest of these (kcal/mol)
CC(=O)[C@H]1NC(=O)[C@H]1C(F)F	1.6
CC(=O)[C@H]1NC(=O)[C@@H]1C(F)F	0.0

C16H23NO5S (±0.3 kcal/mol):

isomer	enthalpy above the lowest of these (kcal/mol)
CS(=O)(=O)[C@H]1[C@@H]2CO[C@H]([C@H](O)c3ccccn3)C[C@@H]2CC[C@@H]1O	6.0
CS(=O)(=O)[C@H]1[C@H]2CO[C@@H]([C@@H](O)c3ccccn3)C[C@H]2CC[C@H]1O	2.5
CS(=O)(=O)[C@H]1[C@H]2CO[C@H]([C@@H](O)c3ccccn3)C[C@H]2CC[C@@H]1O	0.1
CS(=O)(=O)[C@H]1[C@@H]2CO[C@H]([C@@H](O)c3ccccn3)C[C@H]2CC[C@H]1O	0.0

C11H17ClN4O4S2 (±0.3 kcal/mol):

isomer	enthalpy above the lowest of these (kcal/mol)
CS[C@@]1([C@H](Cl)Oc2cnncn2)C[C@@H]([C@H](CO)S(N)(=O)=O)C1	1.4
CS[C@@]1([C@H](Cl)Oc2cnncn2)C[C@H]([C@H](CO)S(N)(=O)=O)C1	0.3
CS[C@@]1([C@H](Cl)Oc2cnncn2)C[C@H]([C@@H](CO)S(N)(=O)=O)C1	0.2
CS[C@@]1([C@H](Cl)Oc2cnncn2)C[C@@H]([C@@H](CO)S(N)(=O)=O)C1	0.0

C10H14O3 (±0.2 kcal/mol):

isomer	enthalpy above the lowest of these (kcal/mol)
CC(=O)[C@H]1C(=O)OC[C@H]1C1CCC1	2.1
CC(=O)[C@H]1C(=O)OC[C@@H]1C1CCC1	0.0

C15H27NO4S (±0.9 kcal/mol):

isomer	enthalpy above the lowest of these (kcal/mol)
CC(C)[C@H](C)S(=O)(=O)[C@]12CCC[C@@]1(C)CO[C@H](/C=N/O)C2	37.3
CO[C@H]1COC[C@@H]2CC[C@H](CO[C@H]3SCN[C@H]3O)CC[C@H]21	25.9
O=S(=O)(N[C@H]1COC[C@@H]2OCCCC[C@@H]12)C1CCCCC1	3.4
CO[C@H]1CC[C@H](OCS[C@H]2C[C@H](O)CC[C@H](C(N)=O)C2)C1	0.0

C10H5BrN2O (±0.6 kcal/mol):

isomer	enthalpy above the lowest of these (kcal/mol)
C#Cc1c(Br)ccc2cnc(O)nc12	1.1
Brc1ccc2c(ccc3nnoc32)c1	0.0

C13H15NO (±0.2 kcal/mol):

isomer	enthalpy above the lowest of these (kcal/mol)
O=C(CC1CC1)/N=C\Cc1ccccc1	1.0
O=C(CC1CC1)/N=C/Cc1ccccc1	0.0